Computed enthalpies of homolysis (gas phase, 298.15 K, machine-learned potential, ±0.5 kcal/mol)

O=C(S)Cc1ccc(Cl)cc1:

bond	radicals formed	enthalpy of homolysis (kcal/mol)
C-S	O=[C]Cc1ccc(Cl)cc1 + [SH] (sulfanyl radical)	74.6
C-C	O=[C]S + [CH2]c1ccc(Cl)cc1	68.2
C-C	[CH2]C(=O)S + Clc1cc[c]cc1	98.0
C-Cl	O=C(S)Cc1cc[c]cc1 + [Cl] (chlorine atom)	97.0
S-H	O=C([S])Cc1ccc(Cl)cc1 + [H] (hydrogen atom)	88.8
C-H	O=C(S)[CH]c1ccc(Cl)cc1 + [H] (hydrogen atom)	83.2
C-H	O=C(S)Cc1[c]cc(Cl)cc1 + [H] (hydrogen atom)	113.1
C-H	O=C(S)Cc1c[c]c(Cl)cc1 + [H] (hydrogen atom)	114.6

O=C(S)Cc1ccc(F)cc1:

bond	radicals formed	enthalpy of homolysis (kcal/mol)
C-S	O=[C]Cc1ccc(F)cc1 + [SH] (sulfanyl radical)	74.6
C-C	O=[C]S + [CH2]c1ccc(F)cc1	68.6
C-C	[CH2]C(=O)S + Fc1cc[c]cc1	98.1
C-F	O=C(S)Cc1cc[c]cc1 + [F] (fluorine atom)	126.6
S-H	O=C([S])Cc1ccc(F)cc1 + [H] (hydrogen atom)	88.8
C-H	O=C(S)[CH]c1ccc(F)cc1 + [H] (hydrogen atom)	83.2
C-H	O=C(S)Cc1[c]cc(F)cc1 + [H] (hydrogen atom)	113.5
C-H	O=C(S)Cc1c[c]c(F)cc1 + [H] (hydrogen atom)	115.3

C#CCC(=O)SCCC:

bond	radicals formed	enthalpy of homolysis (kcal/mol)
C-C	[C]#C + [CH2]C(=O)SCCC	117.2
C-C	C#C[CH2] + CCCS[C]=O	68.7
C-S	C#CC[C]=O + CCC[S]	75.7
C-S	C#CCC(=O)[S] + [CH2]CC	76.4
C-C	C#CCC(=O)S[CH2] + [CH2]C (ethyl radical)	84.2
C-C	C#CCC(=O)SC[CH2] + [CH3] (methyl radical)	89.3
C-H	[C]#CCC(=O)SCCC + [H] (hydrogen atom)	133.7
C-H	C#C[CH]C(=O)SCCC + [H] (hydrogen atom)	84.5
C-H	C#CCC(=O)S[CH]CC + [H] (hydrogen atom)	95.6
C-H	C#CCC(=O)SC[CH]C + [H] (hydrogen atom)	97.8
C-H	C#CCC(=O)SCC[CH2] + [H] (hydrogen atom)	101.8

C#CCC(=O)SCCOC:

bond	radicals formed	enthalpy of homolysis (kcal/mol)
C-C	[C]#C + [CH2]C(=O)SCCOC	117.0
C-C	C#C[CH2] + COCCS[C]=O	68.9
C-S	C#CC[C]=O + COCC[S]	75.4
C-S	C#CCC(=O)[S] + [CH2]COC	76.5
C-C	C#CCC(=O)S[CH2] + [CH2]OC	81.3
C-O	C#CCC(=O)SC[CH2] + C[O] (methoxy radical)	85.0
C-O	C#CCC(=O)SCC[O] + [CH3] (methyl radical)	83.9
C-H	[C]#CCC(=O)SCCOC + [H] (hydrogen atom)	133.6
C-H	C#C[CH]C(=O)SCCOC + [H] (hydrogen atom)	84.4
C-H	C#CCC(=O)S[CH]COC + [H] (hydrogen atom)	96.6
C-H	C#CCC(=O)SC[CH]OC + [H] (hydrogen atom)	93.0
C-H	C#CCC(=O)SCCO[CH2] + [H] (hydrogen atom)	96.2

C#CCCC(=O)SC:

bond	radicals formed	enthalpy of homolysis (kcal/mol)
C-C	[C]#C + [CH2]CC(=O)SC	125.0
C-C	C#C[CH2] + [CH2]C(=O)SC	73.5
C-C	C#CC[CH2] + CS[C]=O	83.5
C-S	C#CCC[C]=O + C[S]	75.1
C-S	C#CCCC(=O)[S] + [CH3] (methyl radical)	77.7
C-H	[C]#CCCC(=O)SC + [H] (hydrogen atom)	133.3
C-H	C#C[CH]CC(=O)SC + [H] (hydrogen atom)	89.7
C-H	C#CC[CH]C(=O)SC + [H] (hydrogen atom)	93.5
C-H	C#CCCC(=O)S[CH2] + [H] (hydrogen atom)	95.7

C#CCCC(=O)SCC(N)=O:

bond	radicals formed	enthalpy of homolysis (kcal/mol)
C-C	[C]#C + [CH2]CC(=O)SCC(N)=O	125.1
C-C	C#C[CH2] + [CH2]C(=O)SCC(N)=O	73.4
C-C	C#CC[CH2] + NC(=O)CS[C]=O	86.1
C-S	C#CCC[C]=O + NC(=O)C[S]	76.7
C-S	C#CCCC(=O)[S] + [CH2]C(N)=O	75.6
C-C	C#CCCC(=O)S[CH2] + N[C]=O	82.8
C-N	C#CCCC(=O)SC[C]=O + [NH2] (amino radical)	100.9
C-H	[C]#CCCC(=O)SCC(N)=O + [H] (hydrogen atom)	133.6
C-H	C#C[CH]CC(=O)SCC(N)=O + [H] (hydrogen atom)	90.0
C-H	C#CC[CH]C(=O)SCC(N)=O + [H] (hydrogen atom)	93.4
C-H	C#CCCC(=O)S[CH]C(N)=O + [H] (hydrogen atom)	93.6
N-H	C#CCCC(=O)SCC([NH])=O + [H] (hydrogen atom)	114.4

C#CCCSC(=O)Cc1ccc(OC)cc1:

bond	radicals formed	enthalpy of homolysis (kcal/mol)
C-C	[C]#C + [CH2]CSC(=O)Cc1ccc(OC)cc1	124.2
C-C	C#C[CH2] + [CH2]SC(=O)Cc1ccc(OC)cc1	73.1
C-S	C#CC[CH2] + COc1ccc(CC(=O)[S])cc1	76.8
C-S	C#CCC[S] + COc1ccc(C[C]=O)cc1	76.6
C-C	C#CCCS[C]=O + [CH2]c1ccc(OC)cc1	70.5
C-C	C#CCCSC([CH2])=O + COc1cc[c]cc1	98.7
C-O	C#CCCSC(=O)Cc1cc[c]cc1 + C[O] (methoxy radical)	102.0
C-O	C#CCCSC(=O)Cc1ccc([O])cc1 + [CH3] (methyl radical)	64.5
C-H	[C]#CCCSC(=O)Cc1ccc(OC)cc1 + [H] (hydrogen atom)	133.2
C-H	C#C[CH]CSC(=O)Cc1ccc(OC)cc1 + [H] (hydrogen atom)	89.8
C-H	C#CC[CH]SC(=O)Cc1ccc(OC)cc1 + [H] (hydrogen atom)	96.9
C-H	C#CCCSC(=O)[CH]c1ccc(OC)cc1 + [H] (hydrogen atom)	82.1
C-H	C#CCCSC(=O)Cc1[c]cc(OC)cc1 + [H] (hydrogen atom)	112.7
C-H	C#CCCSC(=O)Cc1c[c]c(OC)cc1 + [H] (hydrogen atom)	112.6
C-H	C#CCCSC(=O)Cc1ccc(O[CH2])cc1 + [H] (hydrogen atom)	97.5

C#CCCSC(C)=O:

bond	radicals formed	enthalpy of homolysis (kcal/mol)
C-C	[C]#C + [CH2]CSC(C)=O	124.1
C-C	C#C[CH2] + [CH2]SC(C)=O	72.9
C-S	C#CC[CH2] + CC(=O)[S]	78.3
C-S	C#CCC[S] + C[C]=O (acetyl radical)	75.7
C-C	C#CCCS[C]=O + [CH3] (methyl radical)	83.5
C-H	[C]#CCCSC(C)=O + [H] (hydrogen atom)	133.3
C-H	C#C[CH]CSC(C)=O + [H] (hydrogen atom)	88.7
C-H	C#CC[CH]SC(C)=O + [H] (hydrogen atom)	96.4
C-H	C#CCCSC([CH2])=O + [H] (hydrogen atom)	97.0